Bonds broken and formed, calculated (isolated molecules, 298.15 K, bond dissociation enthalpies in kJ/mol, from a machine-learned potential, ±2 kJ/mol)

CC(=O)C=C(O)CC#N + bromine (BrBr) → N#CCC(O)=CBr + CC(=O)Br
Broken: C-C in CC(=O)C=C(O)CC#N 456, Br-Br in bromine (BrBr) 192
Formed: C-Br in N#CCC(O)=CBr 351, C-Br in CC(=O)Br 290
ΔH = 648 - 641 = 7 kJ/mol

CC(=O)C=C(O)F + hydrogen sulfide (S) → methanethiol (CS) + O=CC=C(O)F
Broken: C-C in CC(=O)C=C(O)F 382, S-H in hydrogen sulfide (S) 380
Formed: C-S in methanethiol (CS) 311, C-H in O=CC=C(O)F 353
ΔH = 762 - 664 = 98 kJ/mol